# Computed conformers (isolated molecules, atoms numbered as in the SMILES, hydrogens last, machine-learned potential, ±0.1 kcal/mol)

## C#C[C@@H]1C[C@H](C(=O)Oc2ccc(S(N)(=O)=O)cc2)C[C@H](O)S1

conformer  shape                                                                                                                                                                                   energy above the lowest (kcal/mol)
1          C4-C5-C6-O7 -125°; C5-C6-O8-C9 -178°; C6-O8-C9-C10 120°; C11-C12-S13-N14 -96°; C12-S13-N14-H30 114°; C2 on C3 axial; C6 on C5 axial; O21 on C20 axial; hydrogen bond O21-H···O7 1.87 Å  0.00
2          C4-C5-C6-O7 13°; C5-C6-O8-C9 176°; C6-O8-C9-C10 85°; C11-C12-S13-N14 87°; C12-S13-N14-H30 -119°; C2 on C3 axial; C6 on C5 axial; O21 on C20 axial                                       1.69
3          C4-C5-C6-O7 9°; C5-C6-O8-C9 174°; C6-O8-C9-C10 -62°; C11-C12-S13-N14 88°; C12-S13-N14-H30 115°                                                                                          2.34
4          C4-C5-C6-O7 -152°; C5-C6-O8-C9 179°; C6-O8-C9-C10 136°; C11-C12-S13-N14 -85°; C12-S13-N14-H30 122°; C2 on C3 axial; C6 on C5 axial; O21 on C20 axial                                    2.82
5          C4-C5-C6-O7 -164°; C5-C6-O8-C9 179°; C6-O8-C9-C10 -71°; C11-C12-S13-N14 -86°; C12-S13-N14-H30 -113°                                                                                     3.52

## CS(=O)(=O)c1nccc(Cc2ccccc2)n1

conformer  shape                                                       energy above the lowest (kcal/mol)
1          C1-S2-C5-N6 -2°; C8-C9-C10-C11 88°; C9-C10-C11-C12 63°      0.00
2          C1-S2-C5-N6 3°; C8-C9-C10-C11 -93°; C9-C10-C11-C12 113°     0.01
3          C1-S2-C5-N6 3°; C8-C9-C10-C11 36°; C9-C10-C11-C12 71°       0.28
4          C1-S2-C5-N6 -175°; C8-C9-C10-C11 -57°; C9-C10-C11-C12 -62°  1.05